Relaxed molecules, calculated positions (Å). Atoms in the order of the SMILES, hydrogens last

atom x y z
O1 3.171 1.427 -1.529
C2 2.979 1.080 -0.162
C3 2.214 -0.221 0.003
C4 0.822 -0.160 -0.582
O5 0.082 0.808 0.160
C6 -1.150 1.097 -0.416
O7 -2.038 0.011 -0.395
C8 -2.448 -0.329 0.912
C9 -3.111 -1.679 0.869
Cl10 -1.930 -2.976 0.543
H11 3.753 0.775 -1.922
H12 3.938 1.021 0.358
H13 2.409 1.898 0.270
H14 2.762 -1.035 -0.480
H15 2.147 -0.466 1.065
H16 0.328 -1.130 -0.523
H17 0.863 0.150 -1.630
H18 -1.039 1.356 -1.471
H19 -1.555 1.940 0.151
H20 -1.595 -0.350 1.593
H21 -3.174 0.407 1.279
H22 -3.855 -1.720 0.078
H23 -3.575 -1.906 1.825

Bonds of each atom but hydrogen, with their lengths:
O1: C2 1.423, H11 0.958
C2: O1 1.423, C3 1.518, H12 1.093, H13 1.087
C3: C2 1.518, C4 1.511, H14 1.094, H15 1.092
C4: C3 1.511, O5 1.427, H16 1.090, H17 1.094
O5: C4 1.427, C6 1.390
C6: O5 1.390, O7 1.403, H18 1.092, H19 1.094
O7: C6 1.403, C8 1.411
C8: O7 1.411, C9 1.505, H20 1.092, H21 1.097
C9: C8 1.505, Cl10 1.784, H22 1.087, H23 1.087
Cl10: C9 1.784

SMILES: OCCCOCOCCCl

---

atom x y z
C1 -1.737 1.781 -1.376
C2 -0.473 1.621 -0.577
O3 0.273 2.535 -0.304
N4 -0.214 0.324 -0.183
C5 0.824 0.049 0.728
F6 0.362 0.095 2.042
C7 1.474 -1.306 0.548
N8 0.528 -2.424 0.855
O9 0.908 -3.283 1.625
O10 -0.560 -2.412 0.291
H11 -1.763 2.778 -1.800
H12 -2.598 1.645 -0.722
H13 -1.794 1.037 -2.169
H14 -0.901 -0.398 -0.333
H15 1.575 0.830 0.624
H16 2.304 -1.426 1.233
H17 1.793 -1.446 -0.482

Bonds of each atom but hydrogen, with their lengths:
C1: C2 1.504, H11 1.084, H12 1.090, H13 1.089
C2: C1 1.504, O3 1.211, N4 1.380
O3: C2 1.211
N4: C2 1.380, C5 1.408, H14 1.008
C5: N4 1.408, F6 1.394, C7 1.514, H15 1.088
F6: C5 1.394
C7: C5 1.514, N8 1.496, H16 1.083, H17 1.087
N8: C7 1.496, O9 1.215, O10 1.226
O9: N8 1.215
O10: N8 1.226

Double bonds: C2=O3, N8=O9

C5 [C@@H]: H15, F6, C7 clockwise seen from N4

SMILES: CC(=O)N[C@@H](F)C[N+](=O)[O-]

---

atom x y z
F1 -2.477 -1.933 2.530
C2 -1.657 -0.868 2.693
F3 -0.881 -1.117 3.775
C4 -0.826 -0.680 1.505
C5 -0.161 -0.476 0.524
C6 0.665 -0.279 -0.656
O7 0.384 1.028 -1.178
C8 1.083 1.339 -2.281
F9 0.846 0.493 -3.288
F10 0.736 2.551 -2.660
F11 2.403 1.320 -2.070
H12 -2.270 0.006 2.906
H13 1.719 -0.351 -0.392
H14 0.432 -1.033 -1.407

Bonds of each atom but hydrogen, with their lengths:
F1: C2 1.354
C2: F1 1.354, F3 1.355, C4 1.462, H12 1.089
F3: C2 1.355
C4: C2 1.462, C5 1.203
C5: C4 1.203, C6 1.454
C6: C5 1.454, O7 1.435, H13 1.089, H14 1.089
O7: C6 1.435, C8 1.342
C8: O7 1.342, F9 1.336, F10 1.316, F11 1.337
F9: C8 1.336
F10: C8 1.316
F11: C8 1.337

Triple bond: C4#C5

SMILES: FC(F)C#CCOC(F)(F)F

---

atom x y z
C1 1.729 -0.605 1.822
C2 1.282 0.650 1.816
O3 0.897 1.396 0.745
C4 1.066 0.827 -0.553
C5 -0.004 -0.158 -0.910
C6 -1.103 -0.382 -0.193
S7 -2.316 -1.526 -0.783
C8 -2.253 -2.609 0.651
O9 -3.634 -0.854 -0.727
B10 1.068 2.039 -1.590
O11 1.225 1.739 -2.903
O12 0.921 3.315 -1.169
H13 1.813 -1.211 0.934
H14 2.012 -1.040 2.766
H15 1.180 1.226 2.724
H16 2.040 0.327 -0.607
H17 0.140 -0.681 -1.850
H18 -1.331 0.130 0.734
H19 -1.261 -3.048 0.732
H20 -2.497 -2.022 1.536
H21 -3.003 -3.381 0.496
H22 1.209 2.520 -3.461
H23 0.819 3.347 -0.214

Bonds of each atom but hydrogen, with their lengths:
C1: C2 1.332, H13 1.078, H14 1.077
C2: C1 1.332, O3 1.361, H15 1.080
O3: C2 1.361, C4 1.427
C4: O3 1.427, C5 1.498, B10 1.595, H16 1.096
C5: C4 1.498, C6 1.331, H17 1.085
C6: C5 1.331, S7 1.769, H18 1.083
S7: C6 1.769, C8 1.798, O9 1.480
C8: S7 1.798, H19 1.088, H20 1.090, H21 1.087
O9: S7 1.480
B10: C4 1.595, O11 1.356, O12 1.352
O11: B10 1.356, H22 0.960
O12: B10 1.352, H23 0.961

Double bonds: C1=C2, C5=C6, S7=O9

C4 [C@@H]: H16, C5, B10 clockwise seen from O3
C5=C6 E: C4 and S7 on opposite sides

SMILES: C=CO[C@@H](/C=C/[S@@](C)=O)B(O)O